Reaction thermochemistry, computed (gas phase, 298.15 K, ±0.9 kcal/mol):

| reaction | type | ΔH (kcal/mol) |
| --- | --- | --- |
| C=Cc1cccc(C(=O)NCN)c1 + O (water) → NCNC(=O)c1cccc(CCO)c1 | addition of water to the C=C bond | -6.6 |
| C=Cc1cccc(C(=O)NCN)c1 + C (methane) → C=C (ethylene) + Cc1cccc(C(=O)NCN)c1 | exchange of groups with methane | 6.7 |
| C=Cc1cccc(C(=O)NCN)c1 + O[N+](=O)[O-] (nitric acid) → C=Cc1cc(C(=O)NCN)ccc1[N+](=O)[O-] + O (water) | nitration of the aromatic ring with nitric acid | -25.6 |
| C=Cc1cccc(C(=O)NCN)c1 + Br (hydrogen bromide) → NCNC(=O)c1cccc(CCBr)c1 | addition of hydrogen bromide to the C=C bond | -14.7 |
| C=Cc1cccc(C(=O)NCN)c1 + C (methane) → C=Cc1cccc(C)c1 + NCNC=O | exchange of groups with methane | 8.7 |
| C=Cc1cccc(C(=O)NCN)c1 + Cl (hydrogen chloride) → CC(Cl)c1cccc(C(=O)NCN)c1 | addition of hydrogen chloride to the C=C bond | -14.0 |
| C=Cc1cccc(C(=O)NCN)c1 + O (water) → CC(O)c1cccc(C(=O)NCN)c1 | addition of water to the C=C bond | -8.1 |
| C=Cc1cccc(C(=O)NCN)c1 + Br (hydrogen bromide) → CC(Br)c1cccc(C(=O)NCN)c1 | addition of hydrogen bromide to the C=C bond | -16.6 |
| C=Cc1cccc(C(=O)NCOC(C)=O)c1 + Cl (hydrogen chloride) → CC(=O)OCNC(=O)c1cccc(C(C)Cl)c1 | addition of hydrogen chloride to the C=C bond | -14.3 |
| C=Cc1cccc(C(=O)NCOC(C)=O)c1 + ClCl (chlorine) → C=Cc1cc(C(=O)NCOC(C)=O)ccc1Cl + Cl (hydrogen chloride) | chlorination of the aromatic ring | -28.6 |
| C=Cc1cccc(C(=O)NCOC(C)=O)c1 + ClCl (chlorine) → C=Cc1cccc(C(=O)NCOC(C)=O)c1Cl + Cl (hydrogen chloride) | chlorination of the aromatic ring | -25.7 |
| C=Cc1cccc(C(=O)NCOC(C)=O)c1 + C (methane) → C=Cc1cccc(C)c1 + CC(=O)OCNC=O | exchange of groups with methane | 8.9 |
| C=Cc1cccc(C(=O)NCOC(C)=O)c1 + ClCl (chlorine) → C=Cc1cccc(C(=O)NC(Cl)OC(C)=O)c1 + Cl (hydrogen chloride) | chlorination of a saturated carbon | -27.1 |
| C=Cc1cccc(C(=O)NCOC(C)=O)c1 + O (water) → CC(=O)OCNC(=O)c1cccc(C(C)O)c1 | addition of water to the C=C bond | -8.3 |
| C=Cc1cccc(C(=O)NCOC(C)=O)c1 + O (water) → C=Cc1cccc(C(=O)NCO)c1 + CC(=O)O (acetic acid) | hydrolysis of the C(=O)-O bond | 2.4 |
| C=Cc1cccc(C(=O)NCOC(C)=O)c1 + ClCl (chlorine) → C=Cc1cccc(C(=O)NCOC(=O)CCl)c1 + Cl (hydrogen chloride) | chlorination of a saturated carbon | -22.9 |
| C=Cc1cccc(C(=O)NCOC)c1 + O[N+](=O)[O-] (nitric acid) → C=Cc1cccc(C(=O)NCOC)c1[N+](=O)[O-] + O (water) | nitration of the aromatic ring with nitric acid | -23.5 |
| C=Cc1cccc(C(=O)NCOC)c1 + Br (hydrogen bromide) → COCNC(=O)c1cccc(C(C)Br)c1 | addition of hydrogen bromide to the C=C bond | -16.4 |
| C=Cc1cccc(C(=O)NCOC)c1 + [H][H] (hydrogen) → CCc1cccc(C(=O)NCOC)c1 | hydrogenation of the C=C bond | -28.5 |
| C=Cc1cccc(C(=O)NCOC)c1 + O (water) → COCNC(=O)c1cccc(CCO)c1 | addition of water to the C=C bond | -7.6 |
| C=Cc1cccc(C(=O)NCOC)c1 + C (methane) → C=C (ethylene) + COCNC(=O)c1cccc(C)c1 | exchange of groups with methane | 6.7 |
| C=Cc1cccc(C(=O)NCOC)c1 + ClCl (chlorine) → C=Cc1ccc(Cl)c(C(=O)NCOC)c1 + Cl (hydrogen chloride) | chlorination of the aromatic ring | -27.1 |
| C=Cc1cccc(C(=O)NCOC)c1 + C=CC=C (1,3-butadiene) → COCNC(=O)c1cccc(C2CC=CCC2)c1 | Diels-Alder reaction with 1,3-butadiene | -37.8 |
| C=Cc1cccc(C(=O)NCOC)c1 + O (water) → C=Cc1cccc(C(=O)O)c1 + COCN | hydrolysis of the C(=O)-N bond | 3.4 |
| C=Cc1cccc(C(=O)NCS(C)(=O)=O)c1 + O[N+](=O)[O-] (nitric acid) → C=Cc1cc(C(=O)NCS(C)(=O)=O)ccc1[N+](=O)[O-] + O (water) | nitration of the aromatic ring with nitric acid | -24.9 |
| C=Cc1cccc(C(=O)NCS(C)(=O)=O)c1 + Cl (hydrogen chloride) → CC(Cl)c1cccc(C(=O)NCS(C)(=O)=O)c1 | addition of hydrogen chloride to the C=C bond | -14.0 |
| C=Cc1cccc(C(=O)NCS(C)(=O)=O)c1 + Br (hydrogen bromide) → CS(=O)(=O)CNC(=O)c1cccc(CCBr)c1 | addition of hydrogen bromide to the C=C bond | -15.2 |
| C=Cc1cccc(C(=O)NCS(C)(=O)=O)c1 + Br (hydrogen bromide) → CC(Br)c1cccc(C(=O)NCS(C)(=O)=O)c1 | addition of hydrogen bromide to the C=C bond | -16.1 |
| C=Cc1cccc(C(=O)NCS(C)(=O)=O)c1 + O (water) → CS(=O)(=O)CNC(=O)c1cccc(CCO)c1 | addition of water to the C=C bond | -6.6 |
| C=Cc1cccc(C(=O)NCS(C)(=O)=O)c1 + O[N+](=O)[O-] (nitric acid) → C=Cc1ccc([N+](=O)[O-])c(C(=O)NCS(C)(=O)=O)c1 + O (water) | nitration of the aromatic ring with nitric acid | -25.6 |
| C=Cc1cccc(C(=O)NCS(C)(=O)=O)c1 + C=CC=C (1,3-butadiene) → CS(=O)(=O)CNC(=O)c1cccc(C2CC=CCC2)c1 | Diels-Alder reaction with 1,3-butadiene | -37.9 |
| C=Cc1cccc(C(=O)NCS(C)(=O)=O)c1 + ClCl (chlorine) → C=Cc1cc(Cl)cc(C(=O)NCS(C)(=O)=O)c1 + Cl (hydrogen chloride) | chlorination of the aromatic ring | -28.6 |
| C=Cc1cccc(C(=O)NCSC)c1 + O[N+](=O)[O-] (nitric acid) → C=Cc1cc(C(=O)NCSC)ccc1[N+](=O)[O-] + O (water) | nitration of the aromatic ring with nitric acid | -25.6 |
| C=Cc1cccc(C(=O)NCSC)c1 + O[N+](=O)[O-] (nitric acid) → C=Cc1ccc([N+](=O)[O-])c(C(=O)NCSC)c1 + O (water) | nitration of the aromatic ring with nitric acid | -25.4 |
| C=Cc1cccc(C(=O)NCSC)c1 + BrBr (bromine) → CSCNC(=O)c1cccc(C(Br)CBr)c1 | addition of bromine to the C=C bond | -26.4 |
| C=Cc1cccc(C(=O)NCSC)c1 + ClCl (chlorine) → C=Cc1cccc(C(=O)NCSCCl)c1 + Cl (hydrogen chloride) | chlorination of a saturated carbon | -27.4 |
| C=Cc1cccc(C(=O)NCSC)c1 + O (water) → C=Cc1cccc(C(=O)O)c1 + CSCN | hydrolysis of the C(=O)-N bond | 5.1 |
| C=Cc1cccc(C(=O)NCSC)c1 + O (water) → CSCNC(=O)c1cccc(CCO)c1 | addition of water to the C=C bond | -7.4 |
| C=Cc1cccc(C(=O)NCSC)c1 + Br (hydrogen bromide) → CSCNC(=O)c1cccc(C(C)Br)c1 | addition of hydrogen bromide to the C=C bond | -16.4 |
| C=Cc1cccc(C(=O)NCSC)c1 + Br (hydrogen bromide) → CSCNC(=O)c1cccc(CCBr)c1 | addition of hydrogen bromide to the C=C bond | -15.0 |
| C=Cc1cccc(C(=O)NC[N+](=O)[O-])c1 + C=CC=C (1,3-butadiene) → O=C(NC[N+](=O)[O-])c1cccc(C2CC=CCC2)c1 | Diels-Alder reaction with 1,3-butadiene | -37.9 |
| C=Cc1cccc(C(=O)NC[N+](=O)[O-])c1 + C (methane) → C=C (ethylene) + Cc1cccc(C(=O)NC[N+](=O)[O-])c1 | exchange of groups with methane | 6.6 |
| C=Cc1cccc(C(=O)NC[N+](=O)[O-])c1 + O (water) → CC(O)c1cccc(C(=O)NC[N+](=O)[O-])c1 | addition of water to the C=C bond | -10.1 |
| C=Cc1cccc(C(=O)NC[N+](=O)[O-])c1 + O[N+](=O)[O-] (nitric acid) → C=Cc1cc(C(=O)NC[N+](=O)[O-])cc([N+](=O)[O-])c1 + O (water) | nitration of the aromatic ring with nitric acid | -29.3 |
| C=Cc1cccc(C(=O)NC[N+](=O)[O-])c1 + ClCl (chlorine) → C=Cc1cccc(C(=O)NC(Cl)[N+](=O)[O-])c1 + Cl (hydrogen chloride) | chlorination of a saturated carbon | -23.9 |
| C=Cc1cccc(C(=O)NC[N+](=O)[O-])c1 + Br (hydrogen bromide) → CC(Br)c1cccc(C(=O)NC[N+](=O)[O-])c1 | addition of hydrogen bromide to the C=C bond | -16.4 |
| C=Cc1cccc(C(=O)NC[N+](=O)[O-])c1 + 3 [H][H] (hydrogen) → C=Cc1cccc(C(=O)NCN)c1 + 2 O (water) | reduction of the nitro group with hydrogen | -106.4 |
| C=Cc1cccc(C(=O)NC[N+](=O)[O-])c1 + [H][H] (hydrogen) → CCc1cccc(C(=O)NC[N+](=O)[O-])c1 | hydrogenation of the C=C bond | -28.6 |
| C=Cc1cccc(C(=O)NCc2ccccc2)c1 + Cl (hydrogen chloride) → CC(Cl)c1cccc(C(=O)NCc2ccccc2)c1 | addition of hydrogen chloride to the C=C bond | -14.1 |
| C=Cc1cccc(C(=O)NCc2ccccc2)c1 + C (methane) → C=Cc1cccc(C)c1 + O=CNCc1ccccc1 | exchange of groups with methane | 8.7 |
| C=Cc1cccc(C(=O)NCc2ccccc2)c1 + O[N+](=O)[O-] (nitric acid) → C=Cc1ccc([N+](=O)[O-])c(C(=O)NCc2ccccc2)c1 + O (water) | nitration of the aromatic ring with nitric acid | -25.0 |
| C=Cc1cccc(C(=O)NCc2ccccc2)c1 + ClCl (chlorine) → C=Cc1cc(Cl)cc(C(=O)NCc2ccccc2)c1 + Cl (hydrogen chloride) | chlorination of the aromatic ring | -29.1 |
| C=Cc1cccc(C(=O)NCc2ccccc2)c1 + Br (hydrogen bromide) → CC(Br)c1cccc(C(=O)NCc2ccccc2)c1 | addition of hydrogen bromide to the C=C bond | -16.6 |
| C=Cc1cccc(C(=O)NCc2ccccc2)c1 + ClCl (chlorine) → C=Cc1cccc(C(=O)NC(Cl)c2ccccc2)c1 + Cl (hydrogen chloride) | chlorination of a saturated carbon | -29.8 |
| C=Cc1cccc(C(=O)NCc2ccccc2)c1 + C (methane) → C=Cc1cccc(C(=O)NC)c1 + Cc1ccccc1 (toluene) | exchange of groups with methane | 4.2 |
| C=Cc1cccc(C(=O)NCc2ccccc2)c1 + O (water) → O=C(NCc1ccccc1)c1cccc(CCO)c1 | addition of water to the C=C bond | -7.5 |
| CC(=O)CNC(=O)c1cccc(C(=O)O)c1 + C#N (hydrogen cyanide) → CC(O)(C#N)CNC(=O)c1cccc(C(=O)O)c1 | addition of hydrogen cyanide to the carbonyl group | -11.7 |
| CC(=O)CNC(=O)c1cccc(C(=O)O)c1 + ClCl (chlorine) → CC(=O)CNC(=O)c1cc(C(=O)O)ccc1Cl + Cl (hydrogen chloride) | chlorination of the aromatic ring | -26.1 |
| CC(=O)CNC(=O)c1cccc(C(=O)O)c1 + CO (methanol) → COC(=O)c1cccc(C(=O)NCC(C)=O)c1 + O (water) | esterification with methanol | -5.1 |
| CC(=O)CNC(=O)c1cccc(C(=O)O)c1 + ClCl (chlorine) → CC(=O)CNC(=O)c1cccc(C(=O)O)c1Cl + Cl (hydrogen chloride) | chlorination of the aromatic ring | -20.2 |
| CC(=O)CNC(=O)c1cccc(C(=O)O)c1 + ClCl (chlorine) → CC(=O)C(Cl)NC(=O)c1cccc(C(=O)O)c1 + Cl (hydrogen chloride) | chlorination of a saturated carbon | -28.3 |
| CC(=O)CNC(=O)c1cccc(C(=O)O)c1 + CO (methanol) → COC(C)(O)CNC(=O)c1cccc(C(=O)O)c1 | addition of methanol to the carbonyl group | -10.1 |
| CC(=O)CNC(=O)c1cccc(C(=O)O)c1 + O (water) → CC(O)(O)CNC(=O)c1cccc(C(=O)O)c1 | hydration of the carbonyl group | -7.2 |
| CC(=O)CNC(=O)c1cccc(C(=O)O)c1 + CN (methylamine) → CNC(=O)c1cccc(C(=O)NCC(C)=O)c1 + O (water) | condensation of the acid with methylamine | -6.4 |
| CC(=O)CNC(=O)c1cccc(C(C)C)c1 + ClCl (chlorine) → CC(=O)CNC(=O)c1cccc(C(C)CCl)c1 + Cl (hydrogen chloride) | chlorination of a saturated carbon | -28.8 |
| CC(=O)CNC(=O)c1cccc(C(C)C)c1 + ClCl (chlorine) → CC(=O)CNC(=O)c1cccc(C(C)C)c1Cl + Cl (hydrogen chloride) | chlorination of the aromatic ring | -25.6 |
| CC(=O)CNC(=O)c1cccc(C(C)C)c1 + O[N+](=O)[O-] (nitric acid) → CC(=O)CNC(=O)c1ccc([N+](=O)[O-])c(C(C)C)c1 + O (water) | nitration of the aromatic ring with nitric acid | -27.1 |
| CC(=O)CNC(=O)c1cccc(C(C)C)c1 + CO (methanol) → COC(C)(O)CNC(=O)c1cccc(C(C)C)c1 | addition of methanol to the carbonyl group | -10.5 |
| CC(=O)CNC(=O)c1cccc(C(C)C)c1 + NO (hydroxylamine) → CC(CNC(=O)c1cccc(C(C)C)c1)=NO + O (water) | oxime formation | -9.9 |
| CC(=O)CNC(=O)c1cccc(C(C)C)c1 + O (water) → CC(=O)CN + CC(C)c1cccc(C(=O)O)c1 | hydrolysis of the C(=O)-N bond | 6.3 |
| CC(=O)CNC(=O)c1cccc(C(C)C)c1 + C (methane) → CC (ethane) + CC(C)c1cccc(C(=O)NCC=O)c1 | exchange of groups with methane | 10.7 |
| CC(=O)CNC(=O)c1cccc(C(C)C)c1 + C#N (hydrogen cyanide) → CC(C)c1cccc(C(=O)NCC(C)(O)C#N)c1 | addition of hydrogen cyanide to the carbonyl group | -12.8 |
| CC(=O)CNC(=O)c1cccc(C(F)(F)F)c1 + O[N+](=O)[O-] (nitric acid) → CC(=O)CNC(=O)c1cc(C(F)(F)F)ccc1[N+](=O)[O-] + O (water) | nitration of the aromatic ring with nitric acid | -23.2 |
| CC(=O)CNC(=O)c1cccc(C(F)(F)F)c1 + CN (methylamine) → CN=C(C)CNC(=O)c1cccc(C(F)(F)F)c1 + O (water) | imine formation with methylamine | -2.1 |
| CC(=O)CNC(=O)c1cccc(C(F)(F)F)c1 + ClCl (chlorine) → CC(=O)C(Cl)NC(=O)c1cccc(C(F)(F)F)c1 + Cl (hydrogen chloride) | chlorination of a saturated carbon | -28.0 |
| CC(=O)CNC(=O)c1cccc(C(F)(F)F)c1 + C#N (hydrogen cyanide) → CC(O)(C#N)CNC(=O)c1cccc(C(F)(F)F)c1 | addition of hydrogen cyanide to the carbonyl group | -11.7 |
| CC(=O)CNC(=O)c1cccc(C(F)(F)F)c1 + C (methane) → CC=O (acetaldehyde) + CCNC(=O)c1cccc(C(F)(F)F)c1 | exchange of groups with methane | 10.5 |
| CC(=O)CNC(=O)c1cccc(C(F)(F)F)c1 + CO (methanol) → COC(C)(O)CNC(=O)c1cccc(C(F)(F)F)c1 | addition of methanol to the carbonyl group | -10.5 |
| CC(=O)CNC(=O)c1cccc(C(F)(F)F)c1 + ClCl (chlorine) → CC(=O)CNC(=O)c1cccc(C(F)(F)F)c1Cl + Cl (hydrogen chloride) | chlorination of the aromatic ring | -22.7 |
| CC(=O)CNC(=O)c1cccc(C(F)(F)F)c1 + ClCl (chlorine) → O=C(CCl)CNC(=O)c1cccc(C(F)(F)F)c1 + Cl (hydrogen chloride) | chlorination of a saturated carbon | -23.3 |
| CC(=O)CNC(=O)c1cccc(C(N)=O)c1 + C (methane) → CC (ethane) + NC(=O)c1cccc(C(=O)NCC=O)c1 | exchange of groups with methane | 10.8 |
| CC(=O)CNC(=O)c1cccc(C(N)=O)c1 + ClCl (chlorine) → CC(=O)C(Cl)NC(=O)c1cccc(C(N)=O)c1 + Cl (hydrogen chloride) | chlorination of a saturated carbon | -27.7 |
| CC(=O)CNC(=O)c1cccc(C(N)=O)c1 + ClCl (chlorine) → CC(=O)CNC(=O)c1cc(Cl)cc(C(N)=O)c1 + Cl (hydrogen chloride) | chlorination of the aromatic ring | -28.5 |
| CC(=O)CNC(=O)c1cccc(C(N)=O)c1 + CO (methanol) → COC(C)(O)CNC(=O)c1cccc(C(N)=O)c1 | addition of methanol to the carbonyl group | -10.3 |
| CC(=O)CNC(=O)c1cccc(C(N)=O)c1 + C (methane) → CC(=O)CNC=O + Cc1cccc(C(N)=O)c1 | exchange of groups with methane | 9.0 |
| CC(=O)CNC(=O)c1cccc(C(N)=O)c1 + CN (methylamine) → CN=C(C)CNC(=O)c1cccc(C(N)=O)c1 + O (water) | imine formation with methylamine | -1.0 |
| CC(=O)CNC(=O)c1cccc(C(N)=O)c1 + O[N+](=O)[O-] (nitric acid) → CC(=O)CNC(=O)c1ccc([N+](=O)[O-])c(C(N)=O)c1 + O (water) | nitration of the aromatic ring with nitric acid | -23.3 |
| CC(=O)CNC(=O)c1cccc(C(N)=O)c1 + [H][H] (hydrogen) → CC(O)CNC(=O)c1cccc(C(N)=O)c1 | hydrogenation of the C=O bond | -13.8 |
| CC(=O)CNC(=O)c1cccc(C2CC2)c1 + CO (methanol) → COC(C)(O)CNC(=O)c1cccc(C2CC2)c1 | addition of methanol to the carbonyl group | -10.7 |
| CC(=O)CNC(=O)c1cccc(C2CC2)c1 + C#N (hydrogen cyanide) → CC(O)(C#N)CNC(=O)c1cccc(C2CC2)c1 | addition of hydrogen cyanide to the carbonyl group | -12.6 |
| CC(=O)CNC(=O)c1cccc(C2CC2)c1 + [H][H] (hydrogen) → CC(=O)CNC(=O)c1cccc(C(C)C)c1 | opening of the three-membered ring with hydrogen | -37.6 |
| CC(=O)CNC(=O)c1cccc(C2CC2)c1 + C (methane) → CC (ethane) + O=CCNC(=O)c1cccc(C2CC2)c1 | exchange of groups with methane | 9.5 |
| CC(=O)CNC(=O)c1cccc(C2CC2)c1 + ClCl (chlorine) → CC(=O)CNC(=O)c1cc(C2CC2)ccc1Cl + Cl (hydrogen chloride) | chlorination of the aromatic ring | -27.6 |
| CC(=O)CNC(=O)c1cccc(C2CC2)c1 + O[N+](=O)[O-] (nitric acid) → CC(=O)CNC(=O)c1cccc(C2CC2)c1[N+](=O)[O-] + O (water) | nitration of the aromatic ring with nitric acid | -25.0 |
| CC(=O)CNC(=O)c1cccc(C2CC2)c1 + O (water) → CC(=O)CN + O=C(O)c1cccc(C2CC2)c1 | hydrolysis of the C(=O)-N bond | 5.2 |
| CC(=O)CNC(=O)c1cccc(C2CC2)c1 + CN (methylamine) → CN=C(C)CNC(=O)c1cccc(C2CC2)c1 + O (water) | imine formation with methylamine | -1.7 |